Calculated positions (Å), a relaxed molecule. Atoms in no particular order

Positions:
O1 -2.32 -0.47 0.77
C2 2.94 -1.50 -0.90
H3 0.89 2.47 2.15
C4 -2.22 3.13 1.02
C5 -0.52 0.99 1.52
C6 -2.65 1.84 0.77
C7 0.53 -1.91 -0.62
C8 -1.80 0.76 1.03
C9 -0.40 -1.78 0.14
H10 0.45 -1.66 -3.32
H11 -1.16 -1.55 2.09
C12 1.36 -1.28 -2.85
H13 2.19 -1.38 -3.54
H14 3.78 -1.62 -1.58
H15 -3.64 1.63 0.38
H16 1.79 -3.08 -1.78
C17 -0.10 2.30 1.77
C18 -1.52 -1.60 1.06
H19 3.16 -2.04 0.02
C20 1.66 -2.02 -1.55
H21 -0.61 4.38 1.71
H22 -2.89 3.96 0.82
C23 -0.94 3.37 1.52
H24 -2.20 -2.45 0.98
H25 0.17 0.17 1.70
H26 2.83 -0.45 -0.66
H27 1.21 -0.22 -2.64

Bonds of each atom but hydrogen, with their lengths:
O1: C8 1.36, C18 1.41
C2: H14 1.09, H19 1.09, C20 1.53, H26 1.08
C4: C6 1.38, H22 1.09, C23 1.39
C5: C8 1.39, C17 1.40, H25 1.09
C6: C4 1.38, C8 1.40, H15 1.08
C7: C9 1.21, C20 1.47
C8: O1 1.36, C5 1.39, C6 1.40
C9: C7 1.21, C18 1.46
C12: H10 1.09, H13 1.08, C20 1.53, H27 1.09
C17: H3 1.07, C5 1.40, C23 1.38
C18: O1 1.41, C9 1.46, H11 1.09, H24 1.09
C20: C2 1.53, C7 1.47, C12 1.53, H16 1.09
C23: C4 1.39, C17 1.38, H21 1.08

Triple bond: C7#C9
Aromatic bonds: C4:C6, C4:C23, C5:C8, C5:C17, C6:C8, C17:C23

SMILES: CC(C)C#CCOc1ccccc1

Atoms in the order of the SMILES: C2, C20, C12, C7, C9, C18, O1, C8, C5, C17, C23, C4, C6